Deprotonation enthalpies of COc1ccc(CC(=O)N(C)C)cc1 (computed, gas phase, 298.15 K, ±2 kJ/mol)

ion formed,atom,deprotonation enthalpy (kJ/mol)
COc1ccc([CH-]C(=O)N(C)C)cc1,C,1505.8